Acidities (calculated, gas phase, 298.15 K, from a machine-learned potential, ±0.02 eV)

N#CC1CCN(CN)C1:

| ion formed | atom | deprotonation enthalpy (eV) |
| --- | --- | --- |
| N#C[C-]1CCN(CN)C1 | C | 16.103 |
| N#CC1CCN(C[NH-])C1 | N | 16.563 |

CSc1cnc(S)nc1:

| ion formed | atom | deprotonation enthalpy (eV) |
| --- | --- | --- |
| CSc1cnc([S-])nc1 | S | 14.510 |

CS(=O)C1=CCCS1(=O)=O:

| ion formed | atom | deprotonation enthalpy (eV) |
| --- | --- | --- |
| CS(=O)C1=CC[CH-]S1(=O)=O | C | 15.605 |
| [CH2-]S(=O)C1=CCCS1(=O)=O | C | 15.819 |

Nc1cccc(S(=O)(=O)NCC(F)(F)F)c1:

| ion formed | atom | deprotonation enthalpy (eV) |
| --- | --- | --- |
| Nc1cccc(S(=O)(=O)[N-]CC(F)(F)F)c1 | N | 14.507 |
| [NH-]c1cccc(S(=O)(=O)NCC(F)(F)F)c1 | N | 15.120 |

N#CCC=NCC(N)=O:

| ion formed | atom | deprotonation enthalpy (eV) |
| --- | --- | --- |
| N#C[CH-]C=NCC(N)=O | C | 14.425 |
| N#CCC=N[CH-]C(N)=O | C | 15.045 |
| N#CCC=NCC([NH-])=O | N | 15.198 |

O=C(Br)CCCl:

| ion formed | atom | deprotonation enthalpy (eV) |
| --- | --- | --- |
| O=C(Br)[CH-]CCl | C | 14.525 |

C#CC(C=C)SC#N:

| ion formed | atom | deprotonation enthalpy (eV) |
| --- | --- | --- |
| [C-]#CC(C=C)SC#N | C | 15.597 |